## Bond dissociation enthalpy by substituent, computed (gas phase, 298.15 K, ±0.02 eV)

{"substituent": "vinyl", "molecule": "C=CCC(N)Cc1ccccc1", "product": "[CH2]C=C + N[CH]Cc1ccccc1", "bond_dissociation_enthalpy_ev": 3.015}
{"substituent": "phenyl", "molecule": "NC(Cc1ccccc1)Cc1ccccc1", "product": "N[CH]Cc1ccccc1 + [CH2]c1ccccc1", "bond_dissociation_enthalpy_ev": 3.143}
{"substituent": "methylthio", "molecule": "CSCC(N)Cc1ccccc1", "product": "[CH2]SC + N[CH]Cc1ccccc1", "bond_dissociation_enthalpy_ev": 3.305}
{"substituent": "formyl", "molecule": "NC(CC=O)Cc1ccccc1", "product": "N[CH]Cc1ccccc1 + [CH2]C=O", "bond_dissociation_enthalpy_ev": 3.366}
{"substituent": "cyano", "molecule": "N#CCC(N)Cc1ccccc1", "product": "[CH2]C#N + N[CH]Cc1ccccc1", "bond_dissociation_enthalpy_ev": 3.380}
{"substituent": "mercapto", "molecule": "NC(CS)Cc1ccccc1", "product": "N[CH]Cc1ccccc1 + [CH2]S", "bond_dissociation_enthalpy_ev": 3.398}
{"substituent": "acetamido", "molecule": "CC(=O)NCC(N)Cc1ccccc1", "product": "[CH2]NC(C)=O + N[CH]Cc1ccccc1", "bond_dissociation_enthalpy_ev": 3.416}
{"substituent": "acetyl", "molecule": "CC(=O)CC(N)Cc1ccccc1", "product": "[CH2]C(C)=O + N[CH]Cc1ccccc1", "bond_dissociation_enthalpy_ev": 3.432}
{"substituent": "methoxycarbonyl", "molecule": "COC(=O)CC(N)Cc1ccccc1", "product": "[CH2]C(=O)OC + N[CH]Cc1ccccc1", "bond_dissociation_enthalpy_ev": 3.517}
{"substituent": "carboxy", "molecule": "NC(CC(=O)O)Cc1ccccc1", "product": "N[CH]Cc1ccccc1 + [CH2]C(=O)O", "bond_dissociation_enthalpy_ev": 3.523}
{"substituent": "hydroxy", "molecule": "NC(CO)Cc1ccccc1", "product": "N[CH]Cc1ccccc1 + [CH2]O", "bond_dissociation_enthalpy_ev": 3.569}
{"substituent": "carbamoyl", "molecule": "NC(=O)CC(N)Cc1ccccc1", "product": "[CH2]C(N)=O + N[CH]Cc1ccccc1", "bond_dissociation_enthalpy_ev": 3.570}
{"substituent": "aminomethyl", "molecule": "NCCC(N)Cc1ccccc1", "product": "[CH2]CN + N[CH]Cc1ccccc1", "bond_dissociation_enthalpy_ev": 3.588}
{"substituent": "acetoxy", "molecule": "CC(=O)OCC(N)Cc1ccccc1", "product": "[CH2]OC(C)=O + N[CH]Cc1ccccc1", "bond_dissociation_enthalpy_ev": 3.607}
{"substituent": "chloro", "molecule": "NC(CCl)Cc1ccccc1", "product": "N[CH]Cc1ccccc1 + [CH2]Cl", "bond_dissociation_enthalpy_ev": 3.609}
{"substituent": "benzyl", "molecule": "NC(CCc1ccccc1)Cc1ccccc1", "product": "N[CH]Cc1ccccc1 + [CH2]Cc1ccccc1", "bond_dissociation_enthalpy_ev": 3.627}
{"substituent": "bromo", "molecule": "NC(CBr)Cc1ccccc1", "product": "N[CH]Cc1ccccc1 + [CH2]Br", "bond_dissociation_enthalpy_ev": 3.651}
{"substituent": "nitro", "molecule": "NC(Cc1ccccc1)C[N+](=O)[O-]", "product": "N[CH]Cc1ccccc1 + [CH2][N+](=O)[O-]", "bond_dissociation_enthalpy_ev": 3.654}
{"substituent": "hydroxymethyl", "molecule": "NC(CCO)Cc1ccccc1", "product": "N[CH]Cc1ccccc1 + [CH2]CO", "bond_dissociation_enthalpy_ev": 3.701}
{"substituent": "trifluoromethyl", "molecule": "NC(Cc1ccccc1)CC(F)(F)F", "product": "N[CH]Cc1ccccc1 + [CH2]C(F)(F)F", "bond_dissociation_enthalpy_ev": 3.744}